## Computed acidities (isolated molecules, 298.15 K, machine-learned potential, ±0.5 kcal/mol)

### NC1=NNCC1

ion formed: atom | deprotonation enthalpy (kcal/mol)
[NH-]C1=NNCC1: N | 367.1
NC1=N[N-]CC1: N | 381.0

### CC(O)C(O)N(C)C

CC(O)C([O-])N(C)C: O | 357.0
CC([O-])C(O)N(C)C: O | 359.0

### C#Cc1c(S)cccc1C=O

C#Cc1c([S-])cccc1C=O: S | 331.0
[C-]#Cc1c(S)cccc1C=O: C | 353.6

### OCCN1CCN=N1

[O-]CCN1CCN=N1: O | 366.7

### CS(=O)(=O)COC(=O)OCN

[CH2-]S(=O)(=O)COC(=O)OCN: C | 355.4
CS(=O)(=O)[CH-]OC(=O)OCN: C | 362.1